**Computed torsional profiles of CC(=O)Cc1cc(=O)[nH]c(=O)[nH]1 (gas phase, the rest relaxed at each angle, atoms numbered as in the SMILES, hydrogens last, ±0.004 eV)**

C1-C2-C4-C5 angle (degrees)	torsional energy (eV)
0	0.135
30	0.097
60	0.062
90	0.015
120	0.000
150	0.013
180	0.060
210	0.013
240	0.000
270	0.015
300	0.062
330	0.097